**Geometry, calculated (isolated molecules, Å, at the energy minimum)**

28
C11H9ClN4O3
N -1.2216 -0.6720 2.3901
O 1.9609 1.4637 -3.8274
H -0.4935 2.1224 3.6983
O -1.7870 -0.5697 -3.4244
H -1.8036 -1.1128 -4.2164
N -0.9644 1.2998 3.3721
H 2.5076 -0.7795 1.9087
N -1.1228 -1.4168 -2.4841
C -0.3812 0.2705 2.7175
H -1.8338 -1.7120 -1.8256
C -0.1074 -0.7227 -1.8056
C 0.7793 0.1523 -2.4991
H -3.3382 -0.8057 2.7485
C -2.3098 0.9867 3.4794
C 1.2666 -0.3955 0.2055
H -3.0122 1.6375 3.9643
C 2.1390 0.4325 -0.4446
H -0.5297 -1.5793 0.0943
C 1.8980 0.7255 -1.8188
O 0.9386 0.3182 2.5059
N 2.6131 1.5118 -2.6043
C -2.4442 -0.2222 2.8722
C 0.1399 -0.9572 -0.4844
Cl 3.5029 1.1467 0.3219
H 0.3033 0.5896 -4.6540
C 1.4530 -0.7245 1.6601
H 0.9581 -1.6606 1.9082
C 0.8888 0.6731 -3.7583
SMILES: ONc1cc(COc2ncc[nH]2)c(Cl)c2nocc12

39
C13H23N3
C 0.6597 1.5903 -1.4509
C 0.9272 -2.1404 3.8443
H 1.9836 -1.3425 -0.8451
C -0.2371 -0.4375 2.4991
N -0.2213 -0.4856 1.0308
C -1.9109 1.2420 -2.8976
N 0.0962 -0.6654 -1.5762
C 1.9539 0.8104 -1.2109
H -2.4487 0.0356 -1.1750
H -2.9365 1.5242 -3.1392
H 0.7534 1.1046 -3.5410
H -0.1107 -3.2135 2.2854
H 1.1811 2.7672 -3.1653
C -1.8148 0.8918 -1.4191
H -2.0331 -1.6684 2.3158
C -1.2111 -1.5076 3.0119
H -1.6625 0.3610 -3.4922
C -0.3410 -2.7407 3.2420
N -0.3959 0.6157 0.5006
H -0.8138 -3.4837 3.8820
H 0.5888 2.4822 -0.8267
H 2.2418 0.8779 -0.1617
H -0.5104 0.5702 2.8124
H 1.9451 -0.9145 -2.5553
H 1.7808 -2.8155 3.8189
C -0.3862 0.5659 -1.0008
C 1.1564 -0.8706 3.0125
H -2.1618 1.7331 -0.8144
H 0.7439 -1.8778 4.8880
C 1.5728 -0.6366 -1.5687
C 0.4833 1.9637 -2.9211
H -1.6351 -1.1728 3.9602
H -1.0329 2.6316 -4.3005
C -0.9482 2.3714 -3.2445
H 1.6387 -0.0741 3.5754
H 1.7894 -1.0930 2.1520
H 2.7811 1.1853 -1.8124
H -0.2506 -1.4499 -1.0399
H -1.2143 3.2662 -2.6727
SMILES: C1CCC(/N=N/[C@@]23CCCC[C@@H]2CCN3)C1